# Bond strengths of CCc1ccnc(C2CC2)c1, computed (isolated molecules, 298.15 K, ±2 kJ/mol)

bond: radicals formed | bond dissociation enthalpy (kJ/mol)
- C-C: methyl radical, [CH3] + [CH2]c1ccnc(C2CC2)c1 | 329
- C-C: ethyl radical, [CH2]C + [c]1ccnc(C2CC2)c1 | 427
- C-C: CCc1c[c]ncc1 + [CH]1CC1 | 463
- C-H: [CH2]Cc1ccnc(C2CC2)c1 + hydrogen atom, [H] | 428
- C-H: C[CH]c1ccnc(C2CC2)c1 + hydrogen atom, [H] | 369
- C-H: CCc1[c]cnc(C2CC2)c1 + hydrogen atom, [H] | 475
- C-H: CCc1c[c]nc(C2CC2)c1 + hydrogen atom, [H] | 447
- C-H: CCc1ccnc([C]2CC2)c1 + hydrogen atom, [H] | 424
- C-H: CCc1ccnc(C2[CH]C2)c1 + hydrogen atom, [H] | 461
- C-H: CCc1[c]c(C2CC2)ncc1 + hydrogen atom, [H] | 472